**Reaction enthalpies from bond strengths (computed, gas phase, 298.15 K, bond dissociation enthalpies in kJ/mol, ±2 kJ/mol)**

O=C(CC1CC1)NCO + [H][H] (hydrogen) → CC1CC1 (methylcyclopropane) + O=CNCO: ΔH -11.3 kJ/mol
  broken: C-C in O=C(CC1CC1)NCO 363.6, H-H in [H][H] (hydrogen) 435.4
  formed: C-H in CC1CC1 (methylcyclopropane) 412.2, C-H in O=CNCO 398.1